## Vibrations (calculated, isolated molecules, harmonic)

### C[C@H](C(=O)O)[Si](C)(C)C, C6H14O2Si

Frequencies (harmonic, cm-1): 29, 62, 117, 142, 153, 161, 173, 178, 200, 204, 222, 249, 277, 293, 463, 563, 620, 628, 671, 682, 704, 706, 747, 771, 811, 858, 865, 872, 876, 996, 1069, 1096, 1162, 1199, 1290, 1292, 1298, 1303, 1402, 1414, 1456, 1458, 1461, 1468, 1471, 1477, 1503, 1516, 1791, 3029, 3029, 3030, 3043, 3064, 3110, 3112, 3112, 3113, 3116, 3118, 3119, 3136, 3768
Zero-point energy: 504 kJ/mol
Entropy at 298.15 K (vibrations below 60 cm^-1 counted as 60): 466.0 J/(mol K)
Rotational constants (GHz): 1.753, 1.039, 0.911

### CSNC(N)=O, C2H6N2OS

Frequencies (harmonic, cm-1): 63, 103, 176, 268, 308, 461, 468, 483, 528, 582, 713, 768, 863, 978, 982, 1013, 1114, 1347, 1376, 1409, 1466, 1489, 1614, 1788, 3045, 3140, 3151, 3585, 3617, 3720
Zero-point energy: 243 kJ/mol
Entropy at 298.15 K (vibrations below 60 cm^-1 counted as 60): 354.6 J/(mol K)
Rotational constants (GHz): 6.010, 1.758, 1.651

### C#C/C=C/CC, C6H8

Frequencies (harmonic, cm-1): 94, 124, 156, 240, 331, 390, 470, 541, 616, 655, 781, 838, 921, 978, 992, 1066, 1099, 1162, 1272, 1313, 1333, 1368, 1415, 1490, 1507, 1514, 1686, 2159, 3032, 3041, 3079, 3118, 3124, 3152, 3161, 3464
Zero-point energy: 309 kJ/mol
Entropy at 298.15 K (vibrations below 60 cm^-1 counted as 60): 344.1 J/(mol K)
Rotational constants (GHz): 16.367, 1.395, 1.354

### C#C/C=C\CC, C6H8

Frequencies (harmonic, cm-1): 44, 146, 208, 239, 344, 367, 548, 617, 647, 658, 757, 807, 870, 964, 986, 1041, 1097, 1146, 1254, 1302, 1345, 1412, 1431, 1493, 1507, 1514, 1671, 2156, 3037, 3040, 3093, 3118, 3123, 3155, 3184, 3465
Zero-point energy: 310 kJ/mol
Entropy at 298.15 K (vibrations below 60 cm^-1 counted as 60): 344.0 J/(mol K)
Rotational constants (GHz): 7.197, 2.038, 1.724

### C#C/C=C/C(=C)c1ccco1, C10H8O

Frequencies (harmonic, cm-1): 56, 83, 124, 149, 172, 214, 263, 374, 418, 449, 553, 595, 608, 618, 642, 654, 673, 742, 756, 834, 867, 886, 900, 913, 934, 986, 997, 1027, 1042, 1110, 1144, 1207, 1255, 1285, 1329, 1368, 1428, 1433, 1534, 1600, 1642, 1674, 2154, 3161, 3170, 3193, 3260, 3262, 3274, 3293, 3463
Zero-point energy: 381 kJ/mol
Entropy at 298.15 K (vibrations below 60 cm^-1 counted as 60): 414.7 J/(mol K)
Rotational constants (GHz): 2.362, 0.619, 0.502

### C#C/C=C\C(=C)c1ccco1, C10H8O

Frequencies (harmonic, cm-1): 31, 60, 120, 162, 170, 271, 291, 340, 432, 461, 561, 598, 606, 628, 649, 662, 742, 754, 784, 796, 823, 879, 889, 900, 923, 950, 988, 1010, 1034, 1109, 1126, 1201, 1244, 1257, 1330, 1418, 1435, 1456, 1533, 1605, 1650, 1675, 2153, 3164, 3171, 3182, 3260, 3270, 3270, 3293, 3462
Zero-point energy: 381 kJ/mol
Entropy at 298.15 K (vibrations below 60 cm^-1 counted as 60): 413.4 J/(mol K)
Rotational constants (GHz): 3.152, 0.585, 0.526